Computed acidities (isolated molecules, 298.15 K, ±0.5 kcal/mol)

N#Cc1ccc(CC(O)(C#N)c2cccs2)cc1:

ion formed: atom; deprotonation enthalpy (kcal/mol)
- N#Cc1ccc(CC([O-])(C#N)c2cccs2)cc1: O; 337.0

C#CCC(C)(N)O:

- C#CCC(C)(N)[O-]: O; 367.5
- [C-]#CCC(C)(N)O: C; 369.2
- C#CCC(C)([NH-])O: N; 380.1